Reaction energies (calculated, gas phase, 298.15 K, ±0.5 to 1.1 kcal/mol):

| reaction | type | heat of reaction (kcal/mol) | ΔG (kcal/mol) |
| --- | --- | --- | --- |
| CSSCS(C)=O + ClCl (chlorine) ⇌ CSSCS(=O)CCl + Cl (hydrogen chloride) | chlorination of a saturated carbon | -24.0 | -23.6 |
| CSSCS(C)=O + ClCl (chlorine) ⇌ CS(=O)CSSCCl + Cl (hydrogen chloride) | chlorination of a saturated carbon | -25.9 | -25.3 |
| CSSCS(C)=O + [H][H] (hydrogen) ⇌ CS (methanethiol) + CS(=O)CS | cleavage of the disulfide with hydrogen | -4.9 | -8.6 |
| CSSC[N+](=O)[O-] + 3 [H][H] (hydrogen) ⇌ CSSCN + 2 O (water) | reduction of the nitro group with hydrogen | -108.6 | -105.4 |
| CSSC[N+](=O)[O-] + [H][H] (hydrogen) ⇌ CS (methanethiol) + O=[N+]([O-])CS | cleavage of the disulfide with hydrogen | -4.1 | -7.9 |
| CSSC[N+](=O)[O-] + ClCl (chlorine) ⇌ CSSC(Cl)[N+](=O)[O-] + Cl (hydrogen chloride) | chlorination of a saturated carbon | -23.1 | -22.6 |
| CSSC[N+](=O)[O-] + ClCl (chlorine) ⇌ O=[N+]([O-])CSSCCl + Cl (hydrogen chloride) | chlorination of a saturated carbon | -25.4 | -24.7 |
| CSSCc1ccc(C#N)cc1 + ClCl (chlorine) ⇌ CSSCc1ccc(C#N)cc1Cl + Cl (hydrogen chloride) | chlorination of the aromatic ring | -28.5 | -27.6 |
| CSSCc1ccc(C#N)cc1 + O[N+](=O)[O-] (nitric acid) ⇌ CSSCc1ccc(C#N)cc1[N+](=O)[O-] + O (water) | nitration of the aromatic ring with nitric acid | -25.3 | -23.6 |
| CSSCc1ccc(C#N)cc1 + O (water) ⇌ CSSCc1ccc(C(N)=O)cc1 | addition of water to the C≡N bond | -17.6 | -6.1 |
| CSSCc1ccc(C#N)cc1 + O[N+](=O)[O-] (nitric acid) ⇌ CSSCc1ccc(C#N)c([N+](=O)[O-])c1 + O (water) | nitration of the aromatic ring with nitric acid | -23.3 | -21.6 |
| CSSCc1ccc(C#N)cc1 + [H][H] (hydrogen) ⇌ CS (methanethiol) + N#Cc1ccc(CS)cc1 | cleavage of the disulfide with hydrogen | -2.5 | -6.8 |
| CSSCc1ccc(C#N)cc1 + ClCl (chlorine) ⇌ CSSCc1ccc(C#N)c(Cl)c1 + Cl (hydrogen chloride) | chlorination of the aromatic ring | -27.3 | -26.6 |
| CSSCc1ccc(C#N)cc1 + ClCl (chlorine) ⇌ N#Cc1ccc(CSSCCl)cc1 + Cl (hydrogen chloride) | chlorination of a saturated carbon | -26.5 | -25.6 |
| CSSCc1ccc(C#N)cc1 + C (methane) ⇌ CSSC (dimethyl disulfide) + Cc1ccc(C#N)cc1 | exchange of groups with methane | 4.7 | 1.5 |
| CSSCc1ccc(C(F)(F)F)cc1 + [H][H] (hydrogen) ⇌ CS (methanethiol) + FC(F)(F)c1ccc(CS)cc1 | cleavage of the disulfide with hydrogen | -2.4 | -6.9 |
| CSSCc1ccc(C(F)(F)F)cc1 + ClCl (chlorine) ⇌ CSSCc1ccc(C(F)(F)F)cc1Cl + Cl (hydrogen chloride) | chlorination of the aromatic ring | -28.8 | -27.8 |
| CSSCc1ccc(C(F)(F)F)cc1 + C (methane) ⇌ CSSCc1ccc(C)cc1 + FC(F)F (fluoroform) | exchange of groups with methane | 5.3 | 2.6 |
| CSSCc1ccc(C(F)(F)F)cc1 + C (methane) ⇌ CSSC (dimethyl disulfide) + Cc1ccc(C(F)(F)F)cc1 | exchange of groups with methane | 4.8 | 1.4 |
| CSSCc1ccc(C(F)(F)F)cc1 + ClCl (chlorine) ⇌ CSSCc1ccc(C(F)(F)F)c(Cl)c1 + Cl (hydrogen chloride) | chlorination of the aromatic ring | -26.1 | -25.2 |
| CSSCc1ccc(C(F)(F)F)cc1 + O[N+](=O)[O-] (nitric acid) ⇌ CSSCc1ccc(C(F)(F)F)c([N+](=O)[O-])c1 + O (water) | nitration of the aromatic ring with nitric acid | -21.9 | -20.0 |
| CSSCc1ccc(C(F)(F)F)cc1 + ClCl (chlorine) ⇌ FC(F)(F)c1ccc(CSSCCl)cc1 + Cl (hydrogen chloride) | chlorination of a saturated carbon | -26.3 | -25.5 |
| CSSCc1ccc(C(F)(F)F)cc1 + ClCl (chlorine) ⇌ CSSC(Cl)c1ccc(C(F)(F)F)cc1 + Cl (hydrogen chloride) | chlorination of a saturated carbon | -26.7 | -26.1 |
| CSSCc1ccccc1 + C (methane) ⇌ CSSC (dimethyl disulfide) + Cc1ccccc1 (toluene) | exchange of groups with methane | 5.4 | 2.3 |
| CSSCc1ccccc1 + ClCl (chlorine) ⇌ CSSCc1cccc(Cl)c1 + Cl (hydrogen chloride) | chlorination of the aromatic ring | -29.4 | -28.7 |
| CSSCc1ccccc1 + ClCl (chlorine) ⇌ CSSC(Cl)c1ccccc1 + Cl (hydrogen chloride) | chlorination of a saturated carbon | -27.3 | -26.6 |
| CSSCc1ccccc1 + ClCl (chlorine) ⇌ ClCSSCc1ccccc1 + Cl (hydrogen chloride) | chlorination of a saturated carbon | -26.6 | -25.8 |
| CSSCc1ccccc1 + O[N+](=O)[O-] (nitric acid) ⇌ CSSCc1ccccc1[N+](=O)[O-] + O (water) | nitration of the aromatic ring with nitric acid | -27.9 | -26.2 |
| CSSCc1ccccc1 + O[N+](=O)[O-] (nitric acid) ⇌ CSSCc1ccc([N+](=O)[O-])cc1 + O (water) | nitration of the aromatic ring with nitric acid | -30.4 | -28.9 |
| CSSCc1ccccc1 + ClCl (chlorine) ⇌ CSSCc1ccc(Cl)cc1 + Cl (hydrogen chloride) | chlorination of the aromatic ring | -29.3 | -28.8 |
| CSSCc1ccccc1 + [H][H] (hydrogen) ⇌ CS (methanethiol) + SCc1ccccc1 | cleavage of the disulfide with hydrogen | -2.4 | -6.6 |
| CSSCc1cccs1 + ClCl (chlorine) ⇌ CSSC(Cl)c1cccs1 + Cl (hydrogen chloride) | chlorination of a saturated carbon | -26.7 | -26.1 |
| CSSCc1cccs1 + ClCl (chlorine) ⇌ CSSCc1ccc(Cl)s1 + Cl (hydrogen chloride) | chlorination of the aromatic ring | -25.4 | -24.8 |
| CSSCc1cccs1 + [H][H] (hydrogen) ⇌ CS (methanethiol) + SCc1cccs1 | cleavage of the disulfide with hydrogen | -2.2 | -6.3 |
| CSSCc1cccs1 + ClCl (chlorine) ⇌ ClCSSCc1cccs1 + Cl (hydrogen chloride) | chlorination of a saturated carbon | -26.5 | -25.7 |
| CSSCc1cccs1 + O[N+](=O)[O-] (nitric acid) ⇌ CSSCc1cc([N+](=O)[O-])cs1 + O (water) | nitration of the aromatic ring with nitric acid | -28.7 | -27.2 |
| CSSCc1cccs1 + C (methane) ⇌ CSSC (dimethyl disulfide) + Cc1cccs1 (2-methylthiophene) | exchange of groups with methane | 5.0 | 2.2 |
| CSSCc1cccs1 + ClCl (chlorine) ⇌ CSSCc1cc(Cl)cs1 + Cl (hydrogen chloride) | chlorination of the aromatic ring | -27.6 | -27.0 |
| CSSCc1cccs1 + O[N+](=O)[O-] (nitric acid) ⇌ CSSCc1ccc([N+](=O)[O-])s1 + O (water) | nitration of the aromatic ring with nitric acid | -26.4 | -24.8 |
| CSSCc1ccncc1 + O[N+](=O)[O-] (nitric acid) ⇌ CSSCc1ccnc([N+](=O)[O-])c1 + O (water) | nitration of the aromatic ring with nitric acid | -28.5 | -26.9 |
| CSSCc1ccncc1 + ClCl (chlorine) ⇌ CSSCc1ccncc1Cl + Cl (hydrogen chloride) | chlorination of the aromatic ring | -29.0 | -28.2 |
| CSSCc1ccncc1 + [H][H] (hydrogen) ⇌ CS (methanethiol) + SCc1ccncc1 | cleavage of the disulfide with hydrogen | -2.6 | -6.7 |
| CSSCc1ccncc1 + C (methane) ⇌ CSSC (dimethyl disulfide) + Cc1ccncc1 | exchange of groups with methane | 4.5 | 1.5 |
| CSSCc1ccncc1 + O[N+](=O)[O-] (nitric acid) ⇌ CSSCc1ccncc1[N+](=O)[O-] + O (water) | nitration of the aromatic ring with nitric acid | -26.3 | -24.6 |
| CSSCc1ccncc1 + ClCl (chlorine) ⇌ CSSC(Cl)c1ccncc1 + Cl (hydrogen chloride) | chlorination of a saturated carbon | -26.6 | -25.9 |
| CSSCc1ccncc1 + ClCl (chlorine) ⇌ CSSCc1ccnc(Cl)c1 + Cl (hydrogen chloride) | chlorination of the aromatic ring | -30.9 | -30.1 |
| CSSCc1ccncc1 + ClCl (chlorine) ⇌ ClCSSCc1ccncc1 + Cl (hydrogen chloride) | chlorination of a saturated carbon | -26.3 | -25.5 |
| C[Si](C)(C)CSSCCc1ccccc1 + ClCl (chlorine) ⇌ C[Si](C)(C)CSSCCc1ccccc1Cl + Cl (hydrogen chloride) | chlorination of the aromatic ring | -30.1 | -29.3 |
| C[Si](C)(C)CSSCCc1ccccc1 + O[N+](=O)[O-] (nitric acid) ⇌ C[Si](C)(C)CSSCCc1cccc([N+](=O)[O-])c1 + O (water) | nitration of the aromatic ring with nitric acid | -29.8 | -28.2 |
| C[Si](C)(C)CSSCCc1ccccc1 + ClCl (chlorine) ⇌ C[Si](C)(C)CSSC(Cl)Cc1ccccc1 + Cl (hydrogen chloride) | chlorination of a saturated carbon | -28.6 | -27.9 |
| C[Si](C)(C)CSSCCc1ccccc1 + [H][H] (hydrogen) ⇌ C[Si](C)(C)CS + SCCc1ccccc1 | cleavage of the disulfide with hydrogen | -2.7 | -8.2 |
| C[Si](C)(C)CSSCCc1ccccc1 + C (methane) ⇌ CCc1ccccc1 (ethylbenzene) + CSSC[Si](C)(C)C | exchange of groups with methane | 5.7 | 1.4 |
| C[Si](C)(C)CSSCCc1ccccc1 + O[N+](=O)[O-] (nitric acid) ⇌ C[Si](C)(C)CSSCCc1ccccc1[N+](=O)[O-] + O (water) | nitration of the aromatic ring with nitric acid | -29.1 | -27.0 |
| C[Si](C)(C)CSSCCc1ccccc1 + ClCl (chlorine) ⇌ C[Si](C)(C)CSSCCc1cccc(Cl)c1 + Cl (hydrogen chloride) | chlorination of the aromatic ring | -29.8 | -28.9 |
| C[Si](C)(C)CSSCCc1ccccc1 + C (methane) ⇌ CCSSC[Si](C)(C)C + Cc1ccccc1 (toluene) | exchange of groups with methane | 4.3 | 0.0 |
| C[Si](C)(C)CSSCc1ccc(C(F)(F)F)cc1 + ClCl (chlorine) ⇌ C[Si](C)(C)CSSCc1ccc(C(F)(F)F)c(Cl)c1 + Cl (hydrogen chloride) | chlorination of the aromatic ring | -26.4 | -25.5 |
| C[Si](C)(C)CSSCc1ccc(C(F)(F)F)cc1 + C (methane) ⇌ Cc1ccc(CSSC[Si](C)(C)C)cc1 + FC(F)F (fluoroform) | exchange of groups with methane | 5.6 | 2.6 |
| C[Si](C)(C)CSSCc1ccc(C(F)(F)F)cc1 + ClCl (chlorine) ⇌ C[Si](C)(C)CSSCc1ccc(C(F)(F)F)cc1Cl + Cl (hydrogen chloride) | chlorination of the aromatic ring | -27.6 | -26.8 |
| C[Si](C)(C)CSSCc1ccc(C(F)(F)F)cc1 + O[N+](=O)[O-] (nitric acid) ⇌ C[Si](C)(C)CSSCc1ccc(C(F)(F)F)c([N+](=O)[O-])c1 + O (water) | nitration of the aromatic ring with nitric acid | -21.9 | -19.9 |
| C[Si](C)(C)CSSCc1ccc(C(F)(F)F)cc1 + O[N+](=O)[O-] (nitric acid) ⇌ C[Si](C)(C)CSSCc1ccc(C(F)(F)F)cc1[N+](=O)[O-] + O (water) | nitration of the aromatic ring with nitric acid | -25.3 | -23.4 |
| C[Si](C)(C)CSSCc1ccc(C(F)(F)F)cc1 + C (methane) ⇌ CSSC[Si](C)(C)C + Cc1ccc(C(F)(F)F)cc1 | exchange of groups with methane | 6.4 | 1.2 |
| C[Si](C)(C)CSSCc1ccc(C(F)(F)F)cc1 + ClCl (chlorine) ⇌ C[Si](C)(C)CSSC(Cl)c1ccc(C(F)(F)F)cc1 + Cl (hydrogen chloride) | chlorination of a saturated carbon | -26.9 | -26.2 |
| C[Si](C)(C)CSSCc1ccc(C(F)(F)F)cc1 + ClCl (chlorine) ⇌ C[Si](C)(CCl)CSSCc1ccc(C(F)(F)F)cc1 + Cl (hydrogen chloride) | chlorination of a saturated carbon | -25.6 | -24.8 |
| C[Si](C)(C)CSSCc1ccc(F)cc1 + ClCl (chlorine) ⇌ C[Si](C)(C)CSSCc1ccc(F)cc1Cl + Cl (hydrogen chloride) | chlorination of the aromatic ring | -27.9 | -27.0 |
| C[Si](C)(C)CSSCc1ccc(F)cc1 + O[N+](=O)[O-] (nitric acid) ⇌ C[Si](C)(C)CSSCc1ccc(F)cc1[N+](=O)[O-] + O (water) | nitration of the aromatic ring with nitric acid | -26.5 | -24.5 |
| C[Si](C)(C)CSSCc1ccc(F)cc1 + [H][H] (hydrogen) ⇌ C[Si](C)(C)CS + Fc1ccc(CS)cc1 | cleavage of the disulfide with hydrogen | -0.6 | -6.3 |
| C[Si](C)(C)CSSCc1ccc(F)cc1 + ClCl (chlorine) ⇌ C[Si](C)(C)CSSC(Cl)c1ccc(F)cc1 + Cl (hydrogen chloride) | chlorination of a saturated carbon | -27.3 | -26.6 |
| C[Si](C)(C)CSSCc1ccc(F)cc1 + C (methane) ⇌ CSSC[Si](C)(C)C + Cc1ccc(F)cc1 | exchange of groups with methane | 6.3 | 1.8 |
| C[Si](C)(C)CSSCc1ccc(F)cc1 + O[N+](=O)[O-] (nitric acid) ⇌ C[Si](C)(C)CSSCc1ccc(F)c([N+](=O)[O-])c1 + O (water) | nitration of the aromatic ring with nitric acid | -23.8 | -21.8 |
| C[Si](C)(C)CSSCc1ccc(F)cc1 + ClCl (chlorine) ⇌ C[Si](C)(C)CSSCc1ccc(F)c(Cl)c1 + Cl (hydrogen chloride) | chlorination of the aromatic ring | -27.1 | -26.2 |
| C[Si](C)(C)CSSCc1ccc(F)cc1 + ClCl (chlorine) ⇌ C[Si](C)(CCl)CSSCc1ccc(F)cc1 + Cl (hydrogen chloride) | chlorination of a saturated carbon | -25.7 | -24.7 |
| Cc1ccc(CSSCB(O)O)cc1 + ClCl (chlorine) ⇌ Cc1ccc(CSSCB(O)O)cc1Cl + Cl (hydrogen chloride) | chlorination of the aromatic ring | -30.1 | -28.9 |
| Cc1ccc(CSSCB(O)O)cc1 + ClCl (chlorine) ⇌ Cc1ccc(CSSCB(O)O)c(Cl)c1 + Cl (hydrogen chloride) | chlorination of the aromatic ring | -29.8 | -28.9 |
| Cc1ccc(CSSCB(O)O)cc1 + ClCl (chlorine) ⇌ Cc1ccc(C(Cl)SSCB(O)O)cc1 + Cl (hydrogen chloride) | chlorination of a saturated carbon | -27.2 | -26.7 |
| Cc1ccc(CSSCB(O)O)cc1 + O[N+](=O)[O-] (nitric acid) ⇌ Cc1ccc(CSSCB(O)O)cc1[N+](=O)[O-] + O (water) | nitration of the aromatic ring with nitric acid | -27.9 | -25.4 |
| Cc1ccc(CSSCB(O)O)cc1 + [H][H] (hydrogen) ⇌ Cc1ccc(CS)cc1 + OB(O)CS | cleavage of the disulfide with hydrogen | -1.7 | -7.2 |
| Cc1ccc(CSSCB(O)O)cc1 + ClCl (chlorine) ⇌ Cc1ccc(CSSC(Cl)B(O)O)cc1 + Cl (hydrogen chloride) | chlorination of a saturated carbon | -26.9 | -26.3 |
| Cc1ccc(CSSCB(O)O)cc1 + O[N+](=O)[O-] (nitric acid) ⇌ Cc1ccc(CSSCB(O)O)c([N+](=O)[O-])c1 + O (water) | nitration of the aromatic ring with nitric acid | -29.1 | -26.9 |
| Cc1ccc(CSSCB(O)O)cc1 + C (methane) ⇌ CSSCB(O)O + Cc1ccc(C)cc1 | exchange of groups with methane | 5.9 | 1.9 |
| Cc1ccc(CSSCCC#N)cc1 + ClCl (chlorine) ⇌ Cc1ccc(CSSCC(Cl)C#N)cc1 + Cl (hydrogen chloride) | chlorination of a saturated carbon | -23.5 | -22.8 |
| Cc1ccc(CSSCCC#N)cc1 + ClCl (chlorine) ⇌ Cc1ccc(CSSCCC#N)cc1Cl + Cl (hydrogen chloride) | chlorination of the aromatic ring | -29.6 | -28.4 |
| Cc1ccc(CSSCCC#N)cc1 + [H][H] (hydrogen) ⇌ Cc1ccc(CS)cc1 + N#CCCS | cleavage of the disulfide with hydrogen | -0.4 | -6.1 |
| Cc1ccc(CSSCCC#N)cc1 + C (methane) ⇌ CSSCCC#N + Cc1ccc(C)cc1 | exchange of groups with methane | 7.1 | 2.7 |
| Cc1ccc(CSSCCC#N)cc1 + O (water) ⇌ Cc1ccc(CSSCCC(N)=O)cc1 | addition of water to the C≡N bond | -17.0 | -5.9 |
| Cc1ccc(CSSCCC#N)cc1 + ClCl (chlorine) ⇌ Cc1ccc(C(Cl)SSCCC#N)cc1 + Cl (hydrogen chloride) | chlorination of a saturated carbon | -26.2 | -25.4 |
| Cc1ccc(CSSCCC#N)cc1 + ClCl (chlorine) ⇌ Cc1ccc(CSSCCC#N)c(Cl)c1 + Cl (hydrogen chloride) | chlorination of the aromatic ring | -30.0 | -29.2 |
| Cc1ccc(CSSCCC#N)cc1 + O[N+](=O)[O-] (nitric acid) ⇌ Cc1ccc(CSSCCC#N)cc1[N+](=O)[O-] + O (water) | nitration of the aromatic ring with nitric acid | -26.9 | -24.9 |